# Calculated acidities (isolated molecules, 298.15 K, from a machine-learned potential, ±0.02 eV)

## CS(=O)(=O)OCCN

ion formed: atom | deprotonation enthalpy (eV)
[CH2-]S(=O)(=O)OCCN: C | 15.641
CS(=O)(=O)OCC[NH-]: N | 16.345

## O=CCN=CCC(=O)O

O=C[CH-]N=CCC(=O)O: C | 14.343
O=CCN=C[CH-]C(=O)O: C | 14.448
O=CCN=CCC(=O)[O-]: O | 14.523

## CCNC(=O)NCS

CCNC(=O)NC[S-]: S | 14.748
CCNC(=O)[N-]CS: N | 15.293
CC[N-]C(=O)NCS: N | 15.359

## O=C(O)CCC(O)CF

O=C([O-])CCC(O)CF: O | 14.369
O=C(O)[CH-]CC(O)CF: C | 15.377

## CC(Br)CS

CC(Br)C[S-]: S | 14.877

## C#CCC1=CC(O)C1

C#CCC1=CC([O-])C1: O | 16.052
[C-]#CCC1=CC(O)C1: C | 16.264

## N#CC1CC(F)OC1=O

N#C[C-]1CC(F)OC1=O: C | 14.323